**Computed electron affinities of radicals (isolated molecules, 298.15 K, ±0.5 kcal/mol)**

radical,anion,electron affinity (kcal/mol)
CC(C)(C)c1csc(C[NH])n1,CC(C)(C)c1csc(C[NH-])n1,31.4
CC(C)(C)c1csc([NH])n1,CC(C)(C)c1csc([NH-])n1,47.6
[CH2]C(=O)c1nccs1,[CH2-]C(=O)c1nccs1,53.0
CC(C)(C)c1csc([O])n1,CC(C)(C)c1csc([O-])n1,60.5
CC(C)(C)c1csc([S])n1,CC(C)(C)c1csc([S-])n1,62.7
[CH2]C(=O)c1nc([N+](=O)[O-])cs1,[CH2-]C(=O)c1nc([N+](=O)[O-])cs1,65.6
CC(C)(C)c1csc(C([O])=O)n1,CC(C)(C)c1csc(C(=O)[O-])n1,90.5